**Reaction enthalpies from bond strengths (calculated, gas phase, 298.15 K, bond dissociation enthalpies in kJ/mol, machine-learned potential, ±2 kJ/mol)**

CCCC(=O)OCC + Cl (hydrogen chloride) -> CCCC(=O)Cl + CCO (ethanol); broken C-O in CCCC(=O)OCC 419.1, Cl-H in Cl (hydrogen chloride) 431.1; formed C-Cl in CCCC(=O)Cl 354.5, O-H in CCO (ethanol) 438.5; ΔH 850.2 - 793.0 = 57.2 kJ/mol

CC(C)c1nc(C(=O)O)c[nH]1 + S (hydrogen sulfide) -> O=C(O)S + CC(C)c1ncc[nH]1; broken C-C in CC(C)c1nc(C(=O)O)c[nH]1 475.0, S-H in S (hydrogen sulfide) 380.5; formed C-S in O=C(O)S 326.6, C-H in CC(C)c1ncc[nH]1 490.6; ΔH 855.5 - 817.2 = 38.3 kJ/mol